Electron affinities of radicals (computed, gas phase, 298.15 K, ±0.5 kcal/mol)

| radical | anion | electron affinity (kcal/mol) |
| --- | --- | --- |
| [CH2]C(=O)C1CCCOC1 | [CH2-]C(=O)C1CCCOC1 | 47.2 |